Computed acidities of Cc1cocc1C(N)=O (gas phase, 298.15 K, machine-learned potential, ±2 kJ/mol):

| ion formed | atom | deprotonation enthalpy (kJ/mol) |
| --- | --- | --- |
| Cc1cocc1C([NH-])=O | N | 1483.8 |